Calculated proton affinities (gas phase, 298.15 K, ±0.02 eV)

CSCC=Cc1cccc(O)c1

ion formed              atom  proton affinity (eV)
C[SH+]CC=Cc1cccc(O)c1   S     8.855
CSCC=Cc1cccc([OH2+])c1  O     7.782

CSC(N)C(=O)NCC1CC1

ion formed               atom  proton affinity (eV)
CSC(N)C(=[OH+])NCC1CC1   O     9.714
CSC([NH3+])C(=O)NCC1CC1  N     9.693
C[SH+]C(N)C(=O)NCC1CC1   S     9.030

CC(=O)C(O)CC#N

ion formed          atom  proton affinity (eV)
CC(=[OH+])C(O)CC#N  O     8.277
CC(=O)C(O)CC#[NH+]  N     8.148

CSC(C)C(=O)O

ion formed        atom  proton affinity (eV)
C[SH+]C(C)C(=O)O  S     8.674
CSC(C)C(O)=[OH+]  O     8.560

CCC=CC(=O)CC

ion formed        atom  proton affinity (eV)
CCC=CC(=[OH+])CC  O     9.062

CC(=O)NCC#CC[N+](=O)[O-]

ion formed                    atom  proton affinity (eV)
CC(=[OH+])NCC#CC[N+](=O)[O-]  O     9.296

COC(=O)N1CCC(Cc2ccccc2)C1

ion formed                     atom  proton affinity (eV)
COC(=[OH+])N1CCC(Cc2ccccc2)C1  O     9.380
C[OH+]C(=O)N1CCC(Cc2ccccc2)C1  O     8.495

CCNC(=O)C(N)Cl

ion formed           atom  proton affinity (eV)
CCNC(=[OH+])C(N)Cl   O     9.323
CCNC(=O)C([NH3+])Cl  N     9.195

O=C(NCCO)OCCO

ion formed         atom  proton affinity (eV)
OCCNC(=[OH+])OCCO  O     9.548

CN(C)c1cc(N)on1

ion formed            atom  proton affinity (eV)
CN(C)c1cc(N)o[nH+]1   N     9.981
C[NH+](C)c1cc(N)on1   N     9.493
CN(C)c1cc([NH3+])on1  N     8.566